## Enthalpies of isomers of C14H13NO3S, computed (gas phase, 298.15 K, from a machine-learned potential, ±0.8 kcal/mol)

{"isomer": "CC(=O)c1cccc(S(=O)(=O)Nc2ccccc2)c1", "relative_enthalpy_kcal_per_mol": 0.0}
{"isomer": "O=S(=O)(Nc1ccc2c(c1)CCO2)c1ccccc1", "relative_enthalpy_kcal_per_mol": 8.6}